## Computed conformers (gas phase, atoms numbered as in the SMILES, hydrogens last, ±0.4 kJ/mol)

### CS(=O)(=O)c1cc(/C=C\[C@H]2CCc3scnc3C2)c2ocnc2c1

conformer	shape	relative energy (kJ/mol)
1	C1-S2-C5-C6 -93°; C6-C7-C8-C9 -38°; C8-C9-C10-C11 104°	0.00
2	C1-S2-C5-C6 -89°; C6-C7-C8-C9 -133°; C8-C9-C10-C11 120°	4.67
3	C1-S2-C5-C6 89°; C6-C7-C8-C9 -135°; C8-C9-C10-C11 120°	5.01
4	C1-S2-C5-C6 -78°; C6-C7-C8-C9 46°; C8-C9-C10-C11 127°	5.54
5	C1-S2-C5-C6 -83°; C6-C7-C8-C9 42°; C8-C9-C10-C11 128°	5.66

### O=C(O)CNC(=O)CC(=O)O

conformer	shape	relative energy (kJ/mol)
1	O1-C2-O3-H12 1°; O1-C2-C4-N5 -8°; C2-C4-N5-C6 -73°; C4-N5-C6-O7 -11°; N5-C6-C8-C9 -26°; hydrogen bond N5-H···O10 1.95 Å	0.00
2	O1-C2-O3-H12 0°; O1-C2-C4-N5 1°; C2-C4-N5-C6 -176°; C4-N5-C6-O7 -1°; N5-C6-C8-C9 -22°; hydrogen bond N5-H···O10 2.00 Å	0.43
3	O1-C2-O3-H12 1°; O1-C2-C4-N5 -7°; C2-C4-N5-C6 -74°; C4-N5-C6-O7 -12°; N5-C6-C8-C9 146°; hydrogen bond O11-H···O7 1.73 Å	2.06
4	O1-C2-O3-H12 0°; O1-C2-C4-N5 0°; C2-C4-N5-C6 177°; C4-N5-C6-O7 1°; N5-C6-C8-C9 -147°	10.15

### O=CC(=O)CCC(=O)C(F)F

conformer	shape	relative energy (kJ/mol)
1	O1-C2-C3-O4 -177°; C2-C3-C5-C6 166°; C3-C5-C6-C7 -68°; C5-C6-C7-O8 0°; C6-C7-C9-F10 -48°	0.00
2	O1-C2-C3-O4 176°; C2-C3-C5-C6 -178°; C3-C5-C6-C7 66°; C5-C6-C7-O8 19°; C6-C7-C9-F10 -153°	3.97
3	O1-C2-C3-O4 -178°; C2-C3-C5-C6 -76°; C3-C5-C6-C7 180°; C5-C6-C7-O8 -4°; C6-C7-C9-F10 -61°	9.42
4	O1-C2-C3-O4 -176°; C2-C3-C5-C6 -179°; C3-C5-C6-C7 -61°; C5-C6-C7-O8 141°; C6-C7-C9-F10 -45°	10.68

### COC[C@H]1CC[C@H]1c1ccc(Cl)cc1

conformer	shape	relative energy (kJ/mol)
1	C1-O2-C3-C4 174°; O2-C3-C4-C5 -177°; C6-C7-C8-C9 -170°	0.00
2	C1-O2-C3-C4 -173°; O2-C3-C4-C5 -41°; C6-C7-C8-C9 -161°	0.64
3	C1-O2-C3-C4 -170°; O2-C3-C4-C5 -45°; C6-C7-C8-C9 -4°	1.07
4	C1-O2-C3-C4 -180°; O2-C3-C4-C5 70°; C6-C7-C8-C9 166°	2.68
5	C1-O2-C3-C4 167°; O2-C3-C4-C5 177°; C6-C7-C8-C9 -9°	3.39

### CS(=O)(=O)c1cccc2ccc(C(F)(F)F)cc12

conformer	shape	relative energy (kJ/mol)
1	C1-S2-C5-C6 -107°; C11-C12-C13-F14 177°	0.00
2	C1-S2-C5-C6 3°; C11-C12-C13-F14 58°	14.64

### COC(=O)[C@H]1CC[C@H]2[C@H]3CCC[C@H]3O[C@H]2C1

conformer	shape	relative energy (kJ/mol)
1	C1-O2-C3-O4 -6°; O2-C3-C5-C6 -176°; C3 on C5 axial; C9 on C8 equatorial; O14 on C15 axial	0.00
2	C1-O2-C3-O4 -1°; O2-C3-C5-C6 150°	9.60
3	C1-O2-C3-O4 1°; O2-C3-C5-C6 72°	11.07
4	C1-O2-C3-O4 0°; O2-C3-C5-C6 -63°	13.13
5	C1-O2-C3-O4 -3°; O2-C3-C5-C6 -173°	15.11